Calculated positions (Å), relaxed molecules. Atoms in no particular order

atom	x (Å)	y (Å)	z (Å)
H1	1.066	2.189	-1.138
C2	-1.121	0.612	0.786
H3	-0.549	1.860	-1.752
H4	0.891	-2.798	-1.156
C5	0.170	1.595	-0.978
C6	-0.424	1.908	0.391
S7	-0.911	-2.073	0.279
C8	-0.117	-0.456	0.351
H9	-2.046	0.509	0.213
H10	-0.086	-0.408	-1.814
C11	0.512	-3.077	-0.175
C12	0.437	0.072	-0.986
H13	1.496	-0.157	-1.090
H14	0.178	-4.112	-0.205
H15	1.302	-2.982	0.568
H16	-1.368	0.561	1.846
H17	-1.105	2.761	0.363
O18	0.670	2.190	1.263
H19	0.321	2.315	2.148
H20	0.685	-0.508	1.088

Bonds of each atom but hydrogen, with their lengths:
C2: C6 1.524, C8 1.529, H9 1.093, H16 1.090
C5: H1 1.087, H3 1.089, C6 1.525, C12 1.546
C6: C2 1.524, C5 1.525, H17 1.092, O18 1.427
S7: C8 1.803, C11 1.800
C8: C2 1.529, S7 1.803, C12 1.541, H20 1.090
C11: H4 1.088, S7 1.800, H14 1.088, H15 1.089
C12: C5 1.546, C8 1.541, H10 1.091, H13 1.088
O18: C6 1.427, H19 0.960

C6 [C@H]: H17, O18, C2 anticlockwise seen from C5

SMILES: CS[C@H]1CC[C@H](O)C1

Atoms in the order of the SMILES: C11, S7, C8, C12, C5, C6, O18, C2

atom	x (Å)	y (Å)	z (Å)
C1	-1.203	2.014	1.065
C2	0.389	0.355	-1.799
H3	-1.298	-0.450	-0.854
F4	-1.413	-1.269	1.707
H5	2.280	-0.452	-2.255
C6	1.659	-0.901	-0.301
H7	-1.653	2.979	1.242
C8	-0.488	0.223	-0.556
H9	-1.436	2.132	-1.016
H10	-0.884	1.456	1.933
N11	1.553	-0.354	-1.564
F12	0.505	-2.156	2.116
C13	-1.080	1.549	-0.175
F14	-0.528	-2.620	0.280
O15	0.126	0.948	-2.809
H16	0.734	0.218	1.253
C17	0.411	-0.470	0.473
O18	2.576	-1.559	0.104
C19	-0.252	-1.644	1.154

Bonds of each atom but hydrogen, with their lengths:
C1: H7 1.079, H10 1.080, C13 1.330
C2: C8 1.527, N11 1.383, O15 1.200
F4: C19 1.340
C6: N11 1.380, C17 1.530, O18 1.199
C8: C2 1.527, H3 1.094, C13 1.501, C17 1.532
N11: C2 1.383, H5 1.008, C6 1.380
F12: C19 1.327
C13: C1 1.330, C8 1.501, H9 1.083
F14: C19 1.339
O15: C2 1.200
C17: C6 1.530, C8 1.532, H16 1.089, C19 1.510
O18: C6 1.199
C19: F4 1.340, F12 1.327, F14 1.339, C17 1.510

Double bonds: C1=C13, C2=O15, C6=O18

SMILES: C=C[C@H]1C(=O)NC(=O)[C@@H]1C(F)(F)F

Atoms in the order of the SMILES: C1, C13, C8, C2, O15, N11, C6, O18, C17, C19, F12, F14, F4

atom	x (Å)	y (Å)	z (Å)
H1	0.620	0.175	-2.219
C2	1.490	0.713	-0.324
C3	-1.621	-1.183	-1.553
H4	-1.368	-1.516	1.188
S5	0.088	2.424	1.388
C6	0.290	0.358	-1.195
H7	-2.387	-0.413	-1.482
H8	1.014	3.300	0.987
H9	2.007	1.058	1.738
H10	2.215	-0.106	-0.361
H11	-0.400	1.206	-1.223
C12	0.326	-0.275	1.670
H13	-1.308	-1.284	-2.589
Cl14	-2.409	-2.730	-1.118
H15	1.011	-1.127	1.697
C16	-0.871	-0.630	0.792
H17	0.241	-1.724	-0.679
C18	1.107	0.926	1.138
C19	-0.444	-0.869	-0.652
H20	-1.602	0.184	0.813
H21	0.007	-0.088	2.695
H22	1.991	1.600	-0.713

Bonds of each atom but hydrogen, with their lengths:
C2: C6 1.525, H10 1.094, C18 1.526, H22 1.090
C3: H7 1.088, H13 1.087, Cl14 1.790, C19 1.515
S5: H8 1.336, C18 1.829
C6: H1 1.091, C2 1.525, H11 1.094, C19 1.529
C12: H15 1.094, C16 1.526, C18 1.528, H21 1.090
Cl14: C3 1.790
C16: H4 1.090, C12 1.526, C19 1.525, H20 1.094
C18: C2 1.526, S5 1.829, H9 1.090, C12 1.528
C19: C3 1.515, C6 1.529, C16 1.525, H17 1.096

C19 [C@H]: H17, C3, C16 anticlockwise seen from C6

SMILES: S[C@@H]1CC[C@H](CCl)CC1

Atoms in the order of the SMILES: S5, C18, C2, C6, C19, C3, Cl14, C16, C12